Conformers of NC(=O)[C@H]1CCC(=O)[C@@H](C2CC2)C1 (calculated, gas phase, atoms numbered as in the SMILES, hydrogens last, machine-learned potential, ±0.1 kcal/mol):

conformer	shape	ΔE (kcal/mol)
1	H14-N1-C2-O3 -1°; N1-C2-C4-C5 122°; C7-C9-C10-C11 -87°	0.00
2	H14-N1-C2-O3 177°; N1-C2-C4-C5 128°; C7-C9-C10-C11 40°	1.88
3	H14-N1-C2-O3 2°; N1-C2-C4-C5 -61°; C7-C9-C10-C11 102°	2.78
4	H14-N1-C2-O3 179°; N1-C2-C4-C5 162°; C7-C9-C10-C11 -87°	3.21